Conformers, computed (isolated molecules, atoms numbered as in the SMILES, hydrogens last, machine-learned potential, ±0.004 eV):

CS(=O)(=O)C(=S)CN:

conformer: shape, energy above the lowest (eV)
1: C1-S2-C5-S6 0°; S2-C5-C7-N8 180°; C5-C7-N8-H14 58°, 0.000
2: C1-S2-C5-S6 -12°; S2-C5-C7-N8 -86°; C5-C7-N8-H14 72°, 0.108

O=S(=O)([C@H]1CCOc2cnoc21)[C@@](O)(/C=N/O)Cc1ccccc1:

1: O1-S2-C4-C5 49°; O1-S2-C13-O14 67°; S2-C13-O14-H31 121°; S2-C13-C15-N16 -123°; C15-N16-O17-H33 -174°; hydrogen bond O14-H···N16 1.99 Å, 0.000
2: O1-S2-C4-C5 68°; O1-S2-C13-O14 -45°; S2-C13-O14-H31 79°; S2-C13-C15-N16 -94°; C15-N16-O17-H33 178°, 0.030
3: O1-S2-C4-C5 74°; O1-S2-C13-O14 -177°; S2-C13-O14-H31 89°; S2-C13-C15-N16 -106°; C15-N16-O17-H33 180°; hydrogen bond O14-H···N16 2.10 Å, 0.040
4: O1-S2-C4-C5 -89°; O1-S2-C13-O14 -169°; S2-C13-O14-H31 125°; S2-C13-C15-N16 -123°; C15-N16-O17-H33 -179°; hydrogen bond O14-H···N16 1.98 Å, 0.084

O=S(=O)([C@H]1CCOc2cnoc21)[C@@](O)(/C=N\O)Cc1ccccc1:

1: O1-S2-C4-C5 -53°; O1-S2-C13-O14 -161°; S2-C13-O14-H31 130°; S2-C13-C15-N16 -140°; C15-N16-O17-H33 168°; hydrogen bond O14-H···O17 1.81 Å, 0.000
2: O1-S2-C4-C5 -62°; O1-S2-C13-O14 86°; S2-C13-O14-H31 74°; S2-C13-C15-N16 -83°; C15-N16-O17-H33 -178°; hydrogen bond O14-H···O17 1.90 Å, 0.047
3: O1-S2-C4-C5 71°; O1-S2-C13-O14 -176°; S2-C13-O14-H31 77°; S2-C13-C15-N16 -91°; C15-N16-O17-H33 -179°; hydrogen bond O14-H···O17 1.85 Å, 0.095
4: O1-S2-C4-C5 -100°; O1-S2-C13-O14 -76°; S2-C13-O14-H31 140°; S2-C13-C15-N16 -152°; C15-N16-O17-H33 175°; hydrogen bond O14-H···O17 1.87 Å, 0.127
5: O1-S2-C4-C5 -83°; O1-S2-C13-O14 74°; S2-C13-O14-H31 51°; S2-C13-C15-N16 84°; C15-N16-O17-H33 177°; hydrogen bond O14-H···O3 2.20 Å, 0.167

O/N=C/[C@](/N=C\N1CCCSC1)(S[C@H]1CO1)[C@H]1CCC[C@@H]1C(F)F:

1: H25-O1-N2-C3 -168°; N2-C3-C4-N5 -7°; C3-C4-N5-C6 -54°; N5-C6-N7-C8 -174°; C3-C4-S13-C14 140°, 0.000
2: H25-O1-N2-C3 -178°; N2-C3-C4-N5 140°; C3-C4-N5-C6 -58°; N5-C6-N7-C8 12°; C3-C4-S13-C14 154°, 0.067
3: H25-O1-N2-C3 180°; N2-C3-C4-N5 -133°; C3-C4-N5-C6 -168°; N5-C6-N7-C8 -175°; C3-C4-S13-C14 71°, 0.112
4: H25-O1-N2-C3 179°; N2-C3-C4-N5 -31°; C3-C4-N5-C6 -45°; N5-C6-N7-C8 -9°; C3-C4-S13-C14 136°, 0.121
5: H25-O1-N2-C3 -177°; N2-C3-C4-N5 1°; C3-C4-N5-C6 167°; N5-C6-N7-C8 43°; C3-C4-S13-C14 58°, 0.183

O/N=C/[C@](/N=C\N1CCCSC1)(S[C@@H]1CO1)[C@@H]1CCC[C@@H]1C(F)F:

1: H25-O1-N2-C3 173°; N2-C3-C4-N5 -9°; C3-C4-N5-C6 -79°; N5-C6-N7-C8 39°; C3-C4-S13-C14 175°, 0.000
2: H25-O1-N2-C3 180°; N2-C3-C4-N5 8°; C3-C4-N5-C6 -88°; N5-C6-N7-C8 -170°; C3-C4-S13-C14 173°, 0.074
3: H25-O1-N2-C3 179°; N2-C3-C4-N5 -29°; C3-C4-N5-C6 -40°; N5-C6-N7-C8 -26°; C3-C4-S13-C14 155°, 0.096
4: H25-O1-N2-C3 -179°; N2-C3-C4-N5 132°; C3-C4-N5-C6 -155°; N5-C6-N7-C8 -27°; C3-C4-S13-C14 64°, 0.112
5: H25-O1-N2-C3 177°; N2-C3-C4-N5 -15°; C3-C4-N5-C6 -62°; N5-C6-N7-C8 20°; C3-C4-S13-C14 108°, 0.119

CN[C@H]1CCO[C@H](C)[C@H](CN)C1:

1: C1-N2-C3-C4 79°; C7-C9-C10-N11 174°; C9-C10-N11-H29 -164°, 0.000
2: C1-N2-C3-C4 77°; C7-C9-C10-N11 -60°; C9-C10-N11-H29 54°; hydrogen bond N11-H···O6 2.25 Å, 0.024
3: C1-N2-C3-C4 171°; C7-C9-C10-N11 54°; C9-C10-N11-H29 -178°, 0.049
4: C1-N2-C3-C4 80°; C7-C9-C10-N11 54°; C9-C10-N11-H29 -179°, 0.056
5: C1-N2-C3-C4 80°; C7-C9-C10-N11 86°; C9-C10-N11-H29 67°, 0.056